## Vibrations (calculated, gas phase, harmonic)

### C=CC/C=C/CCO, C7H12O

Vibrational wavenumbers, cm⁻¹: 47, 73, 105, 131, 194, 231, 322, 339, 388, 447, 500, 553, 588, 812, 866, 904, 925, 937, 949, 1002, 1009, 1026, 1050, 1094, 1122, 1142, 1198, 1220, 1251, 1315, 1327, 1328, 1358, 1382, 1390, 1430, 1454, 1475, 1480, 1520, 1692, 1723, 3005, 3015, 3036, 3054, 3092, 3109, 3125, 3138, 3146, 3156, 3238, 3799
Zero-point energy: 110.4 kcal/mol
Entropy at 298.15 K (vibrations below 60 cm^-1 counted as 60): 400.3 J/(mol K)
Rotational constants (GHz): 3.449, 1.054, 0.853

### C=CC/C=C\CCO, C7H12O

Vibrational wavenumbers, cm⁻¹: 67, 72, 111, 120, 225, 248, 314, 411, 420, 436, 532, 575, 648, 736, 853, 899, 933, 945, 953, 992, 1006, 1024, 1034, 1080, 1095, 1158, 1204, 1238, 1254, 1288, 1309, 1329, 1350, 1381, 1419, 1441, 1461, 1482, 1493, 1518, 1690, 1707, 3008, 3024, 3047, 3099, 3105, 3113, 3134, 3142, 3150, 3157, 3239, 3792
Zero-point energy: 110.7 kcal/mol
Entropy at 298.15 K (vibrations below 60 cm^-1 counted as 60): 394.7 J/(mol K)
Rotational constants (GHz): 2.787, 1.462, 1.055

### C=CC/C=C\COC, C7H12O

Vibrational wavenumbers, cm⁻¹: 27, 45, 103, 138, 166, 234, 269, 326, 397, 472, 518, 593, 623, 735, 905, 935, 945, 948, 983, 1007, 1016, 1025, 1084, 1122, 1155, 1184, 1216, 1238, 1279, 1320, 1327, 1345, 1382, 1444, 1454, 1477, 1481, 1496, 1504, 1515, 1690, 1714, 2999, 3020, 3028, 3063, 3076, 3091, 3139, 3142, 3146, 3157, 3162, 3241
Zero-point energy: 110.2 kcal/mol
Entropy at 298.15 K (vibrations below 60 cm^-1 counted as 60): 402.1 J/(mol K)
Rotational constants (GHz): 3.125, 1.206, 0.998